Calculated forces (±0.009 eV/Å), one bond to hydrogen stretched or pressed. Atoms in the order of the SMILES, hydrogens last

molecule,bond,relaxed length (Å),length (Å),"force on H, away from its neighbour (eV/Å)",energy above the relaxed shape (eV)
C=CC[C@H](N=O)C1CC1,C7–H16,1.09,1.19,-2.75,0.17
C=C(C)C[C@H](C)OC(=O)Cc1ccc(Cl)cc1,C16–H33,1.08,1.19,-2.83,0.17
C=C(CCl)CO/C=C\F,C7–H16,1.08,1.29,-4.13,0.55
CCC(=C=O)C(N)=O,C1–H9,1.09,1.19,-2.67,0.16
C=CC/C=N/OC(=O)CC(=O)OC,C13–H23,1.09,1.01,3.80,0.15
C=C[C@H](OC)OC(=O)C[C@H]1CO1,C9–H21,1.09,1.00,3.67,0.15